Conformers of CS(=O)(=O)c1ccnc(C#N)c1NC(=O)c1c[nH]cn1, computed (gas phase, atoms numbered as in the SMILES, hydrogens last, ±0.4 kJ/mol)

{"conformer": "1", "shape": "C1-S2-C5-C6 -110°; C9-C12-N13-C14 57°; C12-N13-C14-O15 -2°; N13-C14-C16-C17 175°; hydrogen bond N13-H···O4 2.21 Å", "energy_above_the_lowest_kj_per_mol": 0.00}
{"conformer": "2", "shape": "C1-S2-C5-C6 -85°; C9-C12-N13-C14 125°; C12-N13-C14-O15 1°; N13-C14-C16-C17 -178°", "energy_above_the_lowest_kj_per_mol": 4.85}
{"conformer": "3", "shape": "C1-S2-C5-C6 -110°; C9-C12-N13-C14 51°; C12-N13-C14-O15 -167°; N13-C14-C16-C17 -159°; hydrogen bond N13-H···O3 2.20 Å", "energy_above_the_lowest_kj_per_mol": 13.77}
{"conformer": "4", "shape": "C1-S2-C5-C6 -100°; C9-C12-N13-C14 -52°; C12-N13-C14-O15 9°; N13-C14-C16-C17 -179°; hydrogen bond N13-H···O3 2.21 Å", "energy_above_the_lowest_kj_per_mol": 14.46}